Computed conformers (gas phase, atoms numbered as in the SMILES, hydrogens last, ±0.1 kcal/mol)

CC(=O)[C@H]1NC[C@H]2N[C@H](C(=O)OC3(N(C)C)CCC3)NC[C@H]2S1

conformer,shape,ΔE (kcal/mol)
1,C1-C2-C4-N5 -177°; N8-C9-C10-O11 51°; C9-C10-O12-C13 -179°; C10-O12-C13-N14 178°; O12-C13-N14-C15 -63°; C2 on C4 axial; N8 on C7 equatorial; C21 on C22 axial; C6 on C7 axial; C10 on C9 equatorial; S23 on C22 equatorial,0.00
2,C1-C2-C4-N5 158°; N8-C9-C10-O11 157°; C9-C10-O12-C13 -176°; C10-O12-C13-N14 79°; O12-C13-N14-C15 -79°; hydrogen bond N5-H···O3 2.17 Å,2.28
3,C1-C2-C4-N5 158°; N8-C9-C10-O11 -62°; C9-C10-O12-C13 -177°; C10-O12-C13-N14 65°; O12-C13-N14-C15 96°,3.64
4,C1-C2-C4-N5 -41°; N8-C9-C10-O11 -32°; C9-C10-O12-C13 167°; C10-O12-C13-N14 -86°; O12-C13-N14-C15 -56°; hydrogen bond N8-H···O11 2.20 Å; hydrogen bond N20-H···N5 2.17 Å,4.37
5,C1-C2-C4-N5 -36°; N8-C9-C10-O11 -160°; C9-C10-O12-C13 178°; C10-O12-C13-N14 -80°; O12-C13-N14-C15 77°; hydrogen bond N5-H···N20 2.05 Å,5.93

CC(=O)[C@H]1NC[C@H]2N[C@@H](C(=O)OC3(N(C)C)CCC3)NC[C@H]2S1

conformer,shape,ΔE (kcal/mol)
1,C1-C2-C4-N5 26°; N8-C9-C10-O11 -72°; C9-C10-O12-C13 -170°; C10-O12-C13-N14 87°; O12-C13-N14-C15 -72°,0.00
2,C1-C2-C4-N5 -35°; N8-C9-C10-O11 -70°; C9-C10-O12-C13 -177°; C10-O12-C13-N14 -89°; O12-C13-N14-C15 -56°,0.31
3,C1-C2-C4-N5 24°; N8-C9-C10-O11 111°; C9-C10-O12-C13 176°; C10-O12-C13-N14 -79°; O12-C13-N14-C15 -56°,0.91
4,C1-C2-C4-N5 171°; N8-C9-C10-O11 -71°; C9-C10-O12-C13 177°; C10-O12-C13-N14 -75°; O12-C13-N14-C15 174°,4.14
5,C1-C2-C4-N5 -167°; N8-C9-C10-O11 44°; C9-C10-O12-C13 -175°; C10-O12-C13-N14 -90°; O12-C13-N14-C15 72°; hydrogen bond N8-H···O11 2.26 Å,4.86

O=P(O)(O)CCCCC1CC1

conformer,shape,ΔE (kcal/mol)
1,O1-P2-O3-H12 -11°; O1-P2-O4-H13 14°; O1-P2-C5-C6 -58°; P2-C5-C6-C7 -180°; C5-C6-C7-C8 180°,0.00
2,O1-P2-O3-H12 16°; O1-P2-O4-H13 -11°; O1-P2-C5-C6 -180°; P2-C5-C6-C7 179°; C5-C6-C7-C8 -180°,0.21
3,O1-P2-O3-H12 11°; O1-P2-O4-H13 -14°; O1-P2-C5-C6 57°; P2-C5-C6-C7 -179°; C5-C6-C7-C8 178°,0.33
4,O1-P2-O3-H12 13°; O1-P2-O4-H13 -13°; O1-P2-C5-C6 -57°; P2-C5-C6-C7 178°; C5-C6-C7-C8 66°,0.48
5,O1-P2-O3-H12 -18°; O1-P2-O4-H13 8°; O1-P2-C5-C6 -62°; P2-C5-C6-C7 69°; C5-C6-C7-C8 -180°,0.85

CS/C=C/[C@H](C=O)NC(C)=O

conformer,shape,ΔE (kcal/mol)
1,C1-S2-C3-C4 152°; C3-C4-C5-C6 -123°; C4-C5-C6-O7 -119°; C4-C5-N8-C9 -83°; C5-N8-C9-C10 -175°,0.00
2,C1-S2-C3-C4 -179°; C3-C4-C5-C6 25°; C4-C5-C6-O7 -107°; C4-C5-N8-C9 -161°; C5-N8-C9-C10 -169°,2.49
3,C1-S2-C3-C4 -156°; C3-C4-C5-C6 19°; C4-C5-C6-O7 -109°; C4-C5-N8-C9 -156°; C5-N8-C9-C10 -172°,2.52
4,C1-S2-C3-C4 156°; C3-C4-C5-C6 -103°; C4-C5-C6-O7 -110°; C4-C5-N8-C9 -162°; C5-N8-C9-C10 -167°,2.54
5,C1-S2-C3-C4 -157°; C3-C4-C5-C6 110°; C4-C5-C6-O7 -121°; C4-C5-N8-C9 -80°; C5-N8-C9-C10 0°,3.87